Bonds broken and formed, computed (isolated molecules, 298.15 K, bond dissociation enthalpies in kJ/mol, ±1.8 kJ/mol)

Nc1nnon1 + O → NO + c1nnon1
Broken: N-C in Nc1nnon1 493.7, O-H in O 496.4
Formed: N-O in NO 265.9, C-H in c1nnon1 515.0
ΔH = 990.1 - 780.9 = 209.2 kJ/mol